# Reaction enthalpies from bond strengths (calculated, gas phase, 298.15 K, bond dissociation enthalpies in kcal/mol, ±0.5 kcal/mol)

CN(C)c1csc(F)n1 + hydrogen bromide, Br -> bromomethane, CBr + CNc1csc(F)n1
Broken: C-N in CN(C)c1csc(F)n1 69.2, Br-H in hydrogen bromide, Br 87.2
Formed: C-Br in bromomethane, CBr 70.2, N-H in CNc1csc(F)n1 86.4
ΔH = 156.4 - 156.6 = -0.2 kcal/mol